## Computed deprotonation enthalpies (gas phase, 298.15 K, machine-learned potential, ±1.7 kJ/mol)

### O=C(Cl)CCO

ion formed: atom | deprotonation enthalpy (kJ/mol)
- O=C(Cl)[CH-]CO: C | 1442
- O=C(Cl)CC[O-]: O | 1517

### O=C(Cl)CS

- O=C(Cl)C[S-]: S | 1412
- O=C(Cl)[CH-]S: C | 1420